Calculated isomers (isolated molecules, 298.15 K)

**C9H11NO3 (±0.2 kcal/mol)**

isomer                   relative enthalpy (kcal/mol)
CC(=O)C/C=C\C(=O)OCCC#N  0.0
CC(=O)C/C=C/C(=O)OCCC#N  0.1

**C11H9NO3 (±0.2 kcal/mol)**

isomer                      relative enthalpy (kcal/mol)
N#Cc1ccc(CO/C=C\C(=O)O)cc1  3.5
N#Cc1ccc(CO/C=C/C(=O)O)cc1  0.0

**C6H9NO2 (±0.19 kcal/mol)**

isomer                  relative enthalpy (kcal/mol)
COC[C@@H]1O[C@@H]1CC#N  1.4
COC[C@@H]1O[C@H]1CC#N   0.0

**C6H7BrO3 (±0.2 kcal/mol)**

isomer                     relative enthalpy (kcal/mol)
C=C[C@@H](Br)O/C=C\C(=O)O  2.5
C=C[C@@H](Br)O/C=C/C(=O)O  0.0

**C14H23N3O (±0.3 kcal/mol)**

isomer                                        relative enthalpy (kcal/mol)
CCO[C@@H]1C[C@@H]2CC[C@@H]2C[C@@H]1CCn1cncn1  0.0
CCO[C@@H]1C[C@@H]2CC[C@H]2C[C@@H]1CCn1cncn1   7.5
CCO[C@@H]1C[C@@H]2CC[C@H]2C[C@H]1CCn1cncn1    4.8
CCO[C@@H]1C[C@@H]2CC[C@@H]2C[C@H]1CCn1cncn1   0.8

**C17H18 (±0.3 kcal/mol)**

isomer                      relative enthalpy (kcal/mol)
Cc1cccc(/C=C/CCc2ccccc2)c1  0.0
Cc1cccc(/C=C\CCc2ccccc2)c1  0.5

**C3H5NO (±0.15 kcal/mol)**

isomer     relative enthalpy (kcal/mol)
N/C=C/C=O  3.9
N/C=C\C=O  0.0

**C15H22N4O2S2 (±0.3 kcal/mol)**

isomer                                                       relative enthalpy (kcal/mol)
NN[C@@H]1CSCN[C@@H]1C(=O)O[C@@H]1CC[C@@H]2Cc3cnsc3C[C@@H]21  0.7
NN[C@@H]1CSCN[C@@H]1C(=O)O[C@H]1CC[C@H]2Cc3cnsc3C[C@H]21     1.5
NN[C@@H]1CSCN[C@@H]1C(=O)O[C@H]1CC[C@@H]2Cc3cnsc3C[C@H]21    1.6
NN[C@@H]1CSCN[C@@H]1C(=O)O[C@@H]1CC[C@H]2Cc3cnsc3C[C@H]21    0.0